Proton affinities (computed, isolated molecules, 298.15 K, machine-learned potential, ±0.5 kcal/mol):

CC(Br)CCS:

ion formed: atom | proton affinity (kcal/mol)
CC(Br)CC[SH2+]: S | 191.9

CC(C)COC(=O)c1cccc(Cl)c1:

CC(C)COC(=[OH+])c1cccc(Cl)c1: O | 202.5
CC(C)C[OH+]C(=O)c1cccc(Cl)c1: O | 182.6

CCc1ccc2ccc(C(C)C)nc2c1:

CCc1ccc2ccc(C(C)C)[nH+]c2c1: N | 235.6

C=C(c1ccc(N)cc1)C1CC1:

C=C(c1ccc([NH3+])cc1)C1CC1: N | 212.5

C=Cc1cccc(NCN)c1:

C=Cc1cccc([NH2+]CN)c1: N | 222.8
C=Cc1cccc(NC[NH3+])c1: N | 219.5

COc1ccc(Br)nc1:

COc1ccc(Br)[nH+]c1: N | 219.6
C[OH+]c1ccc(Br)nc1: O | 177.5